# Bond dissociation enthalpies, computed (isolated molecules, 298.15 K, some bonds left out, machine-learned potential, ±0.6 kcal/mol)

## O=C(O)c1ccc(C2CC2)s1

bond: radicals formed, bond dissociation enthalpy (kcal/mol)
C-O: O=[C]c1ccc(C2CC2)s1 + [OH], 107.7
C-C: O=[C]O + [c]1ccc(C2CC2)s1, 111.7
C-C: O=C(O)c1cc[c]s1 + [CH]1CC1, 117.4
O-H: [O]C(=O)c1ccc(C2CC2)s1 + [H], 109.7
C-H: O=C(O)c1[c]cc(C2CC2)s1 + [H], 116.4
C-H: O=C(O)c1c[c]c(C2CC2)s1 + [H], 115.5
C-H: O=C(O)c1ccc([C]2CC2)s1 + [H], 93.8
C-H: O=C(O)c1ccc(C2[CH]C2)s1 + [H], 108.4

## COC(=O)C(N)C(=O)OCC(=O)O

C-O: [CH3] + NC(C([O])=O)C(=O)OCC(=O)O, 90.0
C-O: C[O] + NC([C]=O)C(=O)OCC(=O)O, 100.3
C-C: CO[C]=O + N[CH]C(=O)OCC(=O)O, 71.1
C-N: COC(=O)[CH]C(=O)OCC(=O)O + [NH2], 82.5
C-C: COC(=O)[CH]N + O=[C]OCC(=O)O, 73.1
C-O: COC(=O)C(N)[C]=O + [O]CC(=O)O, 100.3
C-C: [CH2]OC(=O)C(N)C(=O)OC + O=[C]O, 90.3
C-O: COC(=O)C(N)C(=O)OC[C]=O + [OH], 109.3
C-H: [CH2]OC(=O)C(N)C(=O)OCC(=O)O + [H], 100.7
C-H: COC(=O)[C](N)C(=O)OCC(=O)O + [H], 74.5
N-H: COC(=O)C([NH])C(=O)OCC(=O)O + [H], 103.2
C-H: COC(=O)C(N)C(=O)O[CH]C(=O)O + [H], 94.9
O-H: COC(=O)C(N)C(=O)OCC([O])=O + [H], 112.3

## CSNC(C(=O)O)c1ccc([N+](=O)[O-])cc1

C-S: [CH3] + O=C(O)C(N[S])c1ccc([N+](=O)[O-])cc1, 60.2
N-S: C[S] + [NH]C(C(=O)O)c1ccc([N+](=O)[O-])cc1, 66.2
C-N: CS[NH] + O=C(O)[CH]c1ccc([N+](=O)[O-])cc1, 49.6
C-C: CSN[CH]c1ccc([N+](=O)[O-])cc1 + O=[C]O, 70.4
C-O: CSNC([C]=O)c1ccc([N+](=O)[O-])cc1 + [OH], 109.9
C-C: CSN[CH]C(=O)O + O=[N+]([O-])c1cc[c]cc1, 83.7
C-H: [CH2]SNC(C(=O)O)c1ccc([N+](=O)[O-])cc1 + [H], 95.1
N-H: CS[N]C(C(=O)O)c1ccc([N+](=O)[O-])cc1 + [H], 83.0
C-H: CSN[C](C(=O)O)c1ccc([N+](=O)[O-])cc1 + [H], 77.0
C-H: CSNC(C(=O)O)c1[c]cc([N+](=O)[O-])cc1 + [H], 114.4
C-H: CSNC(C(=O)O)c1c[c]c([N+](=O)[O-])cc1 + [H], 115.5